Calculated reaction energies (isolated molecules, 298.15 K, machine-learned potential, ±0.02 eV):

| reaction | reaction enthalpy (eV) |
| --- | --- |
| c1cnc2scnc2n1 + ClCl ⇌ Clc1cnc2scnc2n1 + Cl | -1.272 |
| c1cnc2scnc2n1 + ClCl ⇌ Clc1cnc2ncsc2n1 + Cl | -1.264 |
| c1cnc2scnc2n1 + O[N+](=O)[O-] ⇌ O=[N+]([O-])c1nc2nccnc2s1 + O | -0.959 |
| c1cnc2scnc2n1 + O[N+](=O)[O-] ⇌ O=[N+]([O-])c1cnc2scnc2n1 + O | -1.104 |
| NC=C[SiH3] + Br ⇌ NCC([SiH3])Br | -0.372 |
| NC=C[SiH3] + Cl ⇌ NCC([SiH3])Cl | -0.227 |
| NC=C[SiH3] + BrBr ⇌ NC(Br)C([SiH3])Br | -1.070 |
| NC=C[SiH3] + C=CC=C ⇌ NC1CC=CCC1[SiH3] | -1.374 |
| NC=C[SiH3] + O ⇌ NC(O)C[SiH3] | -0.376 |
| NC=C[SiH3] + Br ⇌ NC(Br)C[SiH3] | -0.654 |
| NC=C[SiH3] + Cl ⇌ NC(Cl)C[SiH3] | -0.569 |
| NC=C[SiH3] + O ⇌ NCC(O)[SiH3] | 0.049 |
| OB(O)C1COOC1 + ClCl ⇌ OB(O)C1(Cl)COOC1 + Cl | -1.367 |
| OB(O)C1COOC1 + ClCl ⇌ OB(O)C1COOC1Cl + Cl | -1.509 |